Heats of reaction (computed, isolated molecules, 298.15 K, ±0.8 kcal/mol)

| reaction | type | heat of reaction (kcal/mol) | ΔG (kcal/mol) |
| --- | --- | --- | --- |
| C#Cc1ccnc(Cl)n1 + hydrogen ([H][H]) = C=Cc1ccnc(Cl)n1 | hydrogenation of the C#C bond to C=C | -45.7 | -36.8 |
| O=C(CC(F)(F)F)c1ccccc1 + methanol (CO) = COC(O)(CC(F)(F)F)c1ccccc1 | addition of methanol to the carbonyl group | -9.0 | 4.3 |
| Fc1cc(Cl)cc(C(F)(F)F)c1 + chlorine (ClCl) = Fc1cc(C(F)(F)F)cc(Cl)c1Cl + hydrogen chloride (Cl) | chlorination of the aromatic ring | -24.4 | -23.8 |
| C=Cc1cnccc1C(F)(F)F + hydrogen chloride (Cl) = CC(Cl)c1cnccc1C(F)(F)F | addition of hydrogen chloride to the C=C bond | -13.5 | -2.7 |
| COC(=O)CNC(=O)c1cccc(C2CC2)c1 + hydrogen ([H][H]) = COC(=O)CNC(=O)c1cccc(C(C)C)c1 | opening of the three-membered ring with hydrogen | -36.4 | -28.5 |